# Conformers (computed, gas phase, atoms numbered as in the SMILES, hydrogens last, ±0.4 kJ/mol)

## c1ccc(Oc2cccc3c2CC3)cc1

conformer  shape                               energy above the lowest (kJ/mol)
1          C3-C4-O5-C6 51°; C4-O5-C6-C7 -154°  0.00
2          C3-C4-O5-C6 123°; C4-O5-C6-C7 -21°  4.79

## c1ccc(Oc2cccc3nnncc23)cc1

conformer  shape                               energy above the lowest (kJ/mol)
1          C3-C4-O5-C6 95°; C4-O5-C6-C7 -4°    0.00
2          C3-C4-O5-C6 -170°; C4-O5-C6-C7 81°  5.54

## c1ccc(Oc2cccc3oncc23)cc1

conformer  shape                               energy above the lowest (kJ/mol)
1          C3-C4-O5-C6 99°; C4-O5-C6-C7 -5°    0.00
2          C3-C4-O5-C6 139°; C4-O5-C6-C7 144°  0.06
3          C3-C4-O5-C6 62°; C4-O5-C6-C7 18°    0.44

## c1ccc(Oc2ccns2)cc1

conformer  shape                               energy above the lowest (kJ/mol)
1          C3-C4-O5-C6 101°; C4-O5-C6-C7 175°  0.00
2          C3-C4-O5-C6 91°; C4-O5-C6-C7 0°     0.78

## c1ccc(Oc2nc3cc4nncnc4cc3[nH]2)cc1

conformer  shape                               energy above the lowest (kJ/mol)
1          C3-C4-O5-C6 127°; C4-O5-C6-N7 -3°   0.00
2          C3-C4-O5-C6 91°; C4-O5-C6-N7 -180°  10.48
3          C3-C4-O5-C6 118°; C4-O5-C6-N7 167°  10.48

## c1ccc(Oc2nc[nH]n2)nc1

conformer  shape                               energy above the lowest (kJ/mol)
1          C3-C4-O5-C6 -173°; C4-O5-C6-N7 81°  0.00
2          C3-C4-O5-C6 164°; C4-O5-C6-N7 -70°  0.14
3          C3-C4-O5-C6 56°; C4-O5-C6-N7 -169°  10.27
4          C3-C4-O5-C6 -77°; C4-O5-C6-N7 -2°   10.96